# Acidities of CC(=O)C1CC(Br)C(=O)O1, computed (isolated molecules, 298.15 K, machine-learned potential, ±2 kJ/mol)

ion formed	atom	deprotonation enthalpy (kJ/mol)
[CH2-]C(=O)C1CC(Br)C(=O)O1	C	1461
CC(=O)C1C[C-](Br)C(=O)O1	C	1469
CC(=O)[C-]1CC(Br)C(=O)O1	C	1472